## Conformers (calculated, isolated molecules, atoms numbered as in the SMILES, hydrogens last, from a machine-learned potential, ±0.004 eV)

### C1CNC[C@H](C[C@@H]2CCCC[C@H]3CSCS[C@H]32)C1

conformer	shape	relative energy (eV)
1	C4-C5-C6-C7 178°; C5-C6-C7-C8 -50°; C6 on C5 equatorial; C11 on C12 axial; C7 on C17 equatorial	0.000
2	C4-C5-C6-C7 93°; C5-C6-C7-C8 -60°; C6 on C5 equatorial; C11 on C12 axial; C7 on C17 equatorial	0.094
3	C4-C5-C6-C7 -88°; C5-C6-C7-C8 -167°; C6 on C5 equatorial; C11 on C12 axial; C7 on C17 equatorial	0.149
4	C4-C5-C6-C7 58°; C5-C6-C7-C8 180°	0.212
5	C4-C5-C6-C7 180°; C5-C6-C7-C8 -60°	0.241

### C1CNC[C@H](CCc2nnsn2)C1

conformer	shape	relative energy (eV)
1	C4-C5-C6-C7 177°; C5-C6-C7-C8 -57°; C6-C7-C8-N9 -70°; C6 on C5 equatorial	0.000
2	C4-C5-C6-C7 175°; C5-C6-C7-C8 -175°; C6-C7-C8-N9 87°; C6 on C5 equatorial	0.028
3	C4-C5-C6-C7 -180°; C5-C6-C7-C8 -55°; C6-C7-C8-N9 -67°; C6 on C5 axial	0.066
4	C4-C5-C6-C7 -63°; C5-C6-C7-C8 -179°; C6-C7-C8-N9 -86°; C6 on C5 equatorial	0.074
5	C4-C5-C6-C7 -76°; C5-C6-C7-C8 65°; C6-C7-C8-N9 59°; C6 on C5 equatorial	0.074